Calculated positions (bohr) and forces (hartree/bohr, ±0.00018), a distorted molecule. Atoms in the order of the SMILES, hydrogens last

C#C[C@@H]1COC(=O)[C@H]1CN:

Energy above the relaxed shape: 0.2030 hartree

atom x y z Fx Fy Fz
C1 4.763 3.481 -1.849 -0.2609 -0.1326 0.0549
C2 2.785 2.392 -1.586 -0.0278 -0.0088 0.0051
C3 0.276 1.205 -1.191 0.0527 -0.0947 -0.0354
C4 -1.948 2.769 -1.605 0.0066 0.0067 -0.1056
O5 -3.795 1.543 -0.331 -0.0963 0.0290 -0.0187
C6 -3.062 0.011 1.307 -0.0031 -0.0740 0.1531
O7 -4.348 -1.309 2.921 0.0308 0.0512 -0.0818
C8 -0.219 0.091 1.671 -0.0900 -0.0890 -0.1830
C9 0.558 -2.501 1.961 0.1501 -0.0188 -0.0470
N10 -0.152 -4.495 0.140 -0.0120 -0.0135 0.0132
H11 6.179 4.189 -2.165 0.2646 0.1328 -0.0563
H12 0.048 -0.739 -2.722 0.0122 0.0550 0.0493
H13 -1.427 4.635 -1.084 -0.0170 0.0237 0.0130
H14 -2.640 2.718 -3.849 0.0218 0.0098 0.0601
H15 0.257 1.557 2.524 0.0508 0.1133 0.1090
H16 2.776 -2.345 1.577 -0.0336 -0.0014 0.0068
H17 0.725 -2.966 3.801 -0.0154 -0.0254 0.0652
H18 1.048 -6.224 0.080 -0.0366 0.0588 0.0145
H19 -1.912 -4.854 0.859 0.0030 -0.0222 -0.0162